## Conformers, computed (gas phase, atoms numbered as in the SMILES, hydrogens last, from a machine-learned potential, ±0.1 kcal/mol)

### O=C[C@@H](/C=C\B(O)O)C(F)F

conformer	shape	energy above the lowest (kcal/mol)
1	O1-C2-C3-C4 -140°; C2-C3-C4-C5 -80°; C4-C5-B6-O7 -172°; C5-B6-O7-H16 1°; C5-B6-O8-H17 -179°	0.00
2	O1-C2-C3-C4 -3°; C2-C3-C4-C5 47°; C4-C5-B6-O7 -141°; C5-B6-O7-H16 8°; C5-B6-O8-H17 -179°	1.83
3	O1-C2-C3-C4 -141°; C2-C3-C4-C5 -79°; C4-C5-B6-O7 -174°; C5-B6-O7-H16 -180°; C5-B6-O8-H17 -179°	2.72

### O=C[C@@H](/C=C/B(O)O)C1CC1

conformer	shape	energy above the lowest (kcal/mol)
1	O1-C2-C3-C4 125°; C2-C3-C4-C5 -118°; C4-C5-B6-O7 1°; C5-B6-O7-H16 -180°; C5-B6-O8-H17 0°	0.00
2	O1-C2-C3-C4 99°; C2-C3-C4-C5 119°; C4-C5-B6-O7 -1°; C5-B6-O7-H16 0°; C5-B6-O8-H17 180°	0.14
3	O1-C2-C3-C4 127°; C2-C3-C4-C5 -120°; C4-C5-B6-O7 178°; C5-B6-O7-H16 -180°; C5-B6-O8-H17 0°	0.75

### O=C[C@@H](/C=C/B(O)O)[C@@H]1CO1

conformer	shape	energy above the lowest (kcal/mol)
1	O1-C2-C3-C4 135°; C2-C3-C4-C5 92°; C4-C5-B6-O7 177°; C5-B6-O7-H16 -1°; C5-B6-O8-H17 180°	0.00
2	O1-C2-C3-C4 149°; C2-C3-C4-C5 -120°; C4-C5-B6-O7 -2°; C5-B6-O7-H16 180°; C5-B6-O8-H17 -180°	2.42
3	O1-C2-C3-C4 -2°; C2-C3-C4-C5 -130°; C4-C5-B6-O7 2°; C5-B6-O7-H16 -179°; C5-B6-O8-H17 180°	2.51
4	O1-C2-C3-C4 -99°; C2-C3-C4-C5 -110°; C4-C5-B6-O7 9°; C5-B6-O7-H16 2°; C5-B6-O8-H17 1°	3.09